## Reaction thermochemistry (computed, gas phase, 298.15 K, from a machine-learned potential, ±0.8 kcal/mol)

{"reaction": "CC(C)(C)c1cc(O)ccn1 + chlorine (ClCl) → CC(C)(C)c1nccc(O)c1Cl + hydrogen chloride (Cl)", "type": "chlorination of the aromatic ring", "heat_of_reaction_kcal_per_mol": -26.3, "delta_g_kcal_per_mol": -25.5}
{"reaction": "CC(C)(C)c1cc(O)ccn1 + chlorine (ClCl) → CC(C)(C)c1cc(O)c(Cl)cn1 + hydrogen chloride (Cl)", "type": "chlorination of the aromatic ring", "heat_of_reaction_kcal_per_mol": -29.9, "delta_g_kcal_per_mol": -29.3}
{"reaction": "CC(C)(C)c1cc(O)ccn1 + nitric acid (O[N+](=O)[O-]) → CC(C)(C)c1nccc(O)c1[N+](=O)[O-] + water (O)", "type": "nitration of the aromatic ring with nitric acid", "heat_of_reaction_kcal_per_mol": -23.0, "delta_g_kcal_per_mol": -21.1}
{"reaction": "CC(C)(C)c1cc(O)ccn1 + chlorine (ClCl) → CC(C)(CCl)c1cc(O)ccn1 + hydrogen chloride (Cl)", "type": "chlorination of a saturated carbon", "heat_of_reaction_kcal_per_mol": -29.4, "delta_g_kcal_per_mol": -28.7}
{"reaction": "CC(C)(C)c1cc(O)ccn1 + nitric acid (O[N+](=O)[O-]) → CC(C)(C)c1cc(O)c([N+](=O)[O-])cn1 + water (O)", "type": "nitration of the aromatic ring with nitric acid", "heat_of_reaction_kcal_per_mol": -32.8, "delta_g_kcal_per_mol": -31.0}
{"reaction": "CC(C)(C)c1ccnc(-c2ccccc2)c1 + chlorine (ClCl) → CC(C)(C)c1ccnc(-c2cccc(Cl)c2)c1 + hydrogen chloride (Cl)", "type": "chlorination of the aromatic ring", "heat_of_reaction_kcal_per_mol": -29.7, "delta_g_kcal_per_mol": -29.0}
{"reaction": "CC(C)(C)c1ccnc(-c2ccccc2)c1 + methane (C) → isobutane (CC(C)C) + Cc1ccnc(-c2ccccc2)c1", "type": "exchange of groups with methane", "heat_of_reaction_kcal_per_mol": 3.4, "delta_g_kcal_per_mol": 0.3}
{"reaction": "CC(C)(C)c1ccnc(-c2ccccc2)c1 + nitric acid (O[N+](=O)[O-]) → CC(C)(C)c1cc(-c2ccccc2)nc([N+](=O)[O-])c1 + water (O)", "type": "nitration of the aromatic ring with nitric acid", "heat_of_reaction_kcal_per_mol": -30.1, "delta_g_kcal_per_mol": -28.7}
{"reaction": "CC(C)(C)c1ccnc(-c2ccccc2)c1 + chlorine (ClCl) → CC(C)(C)c1ccnc(-c2ccc(Cl)cc2)c1 + hydrogen chloride (Cl)", "type": "chlorination of the aromatic ring", "heat_of_reaction_kcal_per_mol": -29.7, "delta_g_kcal_per_mol": -29.1}
{"reaction": "CC(C)(C)c1ccnc(-c2ccccc2)c1 + nitric acid (O[N+](=O)[O-]) → CC(C)(C)c1cc(-c2ccccc2)ncc1[N+](=O)[O-] + water (O)", "type": "nitration of the aromatic ring with nitric acid", "heat_of_reaction_kcal_per_mol": -22.8, "delta_g_kcal_per_mol": -21.3}
{"reaction": "CC(C)(C)c1ccnc(-c2ccccc2)c1 + chlorine (ClCl) → CC(C)(CCl)c1ccnc(-c2ccccc2)c1 + hydrogen chloride (Cl)", "type": "chlorination of a saturated carbon", "heat_of_reaction_kcal_per_mol": -28.1, "delta_g_kcal_per_mol": -27.3}
{"reaction": "CC(C)(C)c1ccnc(Br)c1 + nitric acid (O[N+](=O)[O-]) → CC(C)(C)c1ccnc(Br)c1[N+](=O)[O-] + water (O)", "type": "nitration of the aromatic ring with nitric acid", "heat_of_reaction_kcal_per_mol": -18.9, "delta_g_kcal_per_mol": -17.1}
{"reaction": "CC(C)(C)c1ccnc(Br)c1 + methane (C) → isobutane (CC(C)C) + Cc1ccnc(Br)c1", "type": "exchange of groups with methane", "heat_of_reaction_kcal_per_mol": 3.5, "delta_g_kcal_per_mol": 0.5}
{"reaction": "CC(C)(C)c1ccnc(Br)c1 + hydrogen chloride (Cl) → CC(C)(C)c1ccnc(Cl)c1 + hydrogen bromide (Br)", "type": "exchange of bromine for chlorine", "heat_of_reaction_kcal_per_mol": 0.6, "delta_g_kcal_per_mol": 0.6}
{"reaction": "CC(C)(C)c1ccnc(Br)c1 + chlorine (ClCl) → CC(C)(C)c1cc(Br)ncc1Cl + hydrogen chloride (Cl)", "type": "chlorination of the aromatic ring", "heat_of_reaction_kcal_per_mol": -25.1, "delta_g_kcal_per_mol": -24.4}
{"reaction": "CC(C)(C)c1ccnc(Br)c1 + nitric acid (O[N+](=O)[O-]) → CC(C)(C)c1cc(Br)ncc1[N+](=O)[O-] + water (O)", "type": "nitration of the aromatic ring with nitric acid", "heat_of_reaction_kcal_per_mol": -21.3, "delta_g_kcal_per_mol": -19.9}
{"reaction": "CC(C)(C)c1ccnc(Br)c1 + chlorine (ClCl) → CC(C)(CCl)c1ccnc(Br)c1 + hydrogen chloride (Cl)", "type": "chlorination of a saturated carbon", "heat_of_reaction_kcal_per_mol": -27.8, "delta_g_kcal_per_mol": -27.1}
{"reaction": "CC(C)(C)c1ccnc(Br)c1 + chlorine (ClCl) → CC(C)(C)c1ccnc(Br)c1Cl + hydrogen chloride (Cl)", "type": "chlorination of the aromatic ring", "heat_of_reaction_kcal_per_mol": -22.5, "delta_g_kcal_per_mol": -21.6}
{"reaction": "CC(C)(C)c1ccnc(C#N)c1 + nitric acid (O[N+](=O)[O-]) → CC(C)(C)c1ccnc(C#N)c1[N+](=O)[O-] + water (O)", "type": "nitration of the aromatic ring with nitric acid", "heat_of_reaction_kcal_per_mol": -17.7, "delta_g_kcal_per_mol": -16.1}
{"reaction": "CC(C)(C)c1ccnc(C#N)c1 + chlorine (ClCl) → CC(C)(C)c1cc(Cl)nc(C#N)c1 + hydrogen chloride (Cl)", "type": "chlorination of the aromatic ring", "heat_of_reaction_kcal_per_mol": -30.0, "delta_g_kcal_per_mol": -29.5}
{"reaction": "CC(C)(C)c1ccnc(C#N)c1 + nitric acid (O[N+](=O)[O-]) → CC(C)(C)c1cc(C#N)ncc1[N+](=O)[O-] + water (O)", "type": "nitration of the aromatic ring with nitric acid", "heat_of_reaction_kcal_per_mol": -20.5, "delta_g_kcal_per_mol": -19.1}
{"reaction": "CC(C)(C)c1ccnc(C#N)c1 + chlorine (ClCl) → CC(C)(CCl)c1ccnc(C#N)c1 + hydrogen chloride (Cl)", "type": "chlorination of a saturated carbon", "heat_of_reaction_kcal_per_mol": -27.7, "delta_g_kcal_per_mol": -27.0}
{"reaction": "CC(C)(C)c1ccnc(C#N)c1 + methane (C) → isobutane (CC(C)C) + Cc1ccnc(C#N)c1", "type": "exchange of groups with methane", "heat_of_reaction_kcal_per_mol": 3.5, "delta_g_kcal_per_mol": 0.6}
{"reaction": "CC(C)(C)c1ccnc(C#N)c1 + chlorine (ClCl) → CC(C)(C)c1ccnc(C#N)c1Cl + hydrogen chloride (Cl)", "type": "chlorination of the aromatic ring", "heat_of_reaction_kcal_per_mol": -23.3, "delta_g_kcal_per_mol": -22.5}
{"reaction": "CC(C)(C)c1ccnc(C#N)c1 + water (O) → CC(C)(C)c1ccnc(C(N)=O)c1", "type": "addition of water to the C≡N bond", "heat_of_reaction_kcal_per_mol": -24.6, "delta_g_kcal_per_mol": -13.2}
{"reaction": "CC(C)(C)c1ccnc(C(N)=O)c1 + nitric acid (O[N+](=O)[O-]) → CC(C)(C)c1cc(C(N)=O)ncc1[N+](=O)[O-] + water (O)", "type": "nitration of the aromatic ring with nitric acid", "heat_of_reaction_kcal_per_mol": -21.6, "delta_g_kcal_per_mol": -20.1}
{"reaction": "CC(C)(C)c1ccnc(C(N)=O)c1 + chlorine (ClCl) → CC(C)(CCl)c1ccnc(C(N)=O)c1 + hydrogen chloride (Cl)", "type": "chlorination of a saturated carbon", "heat_of_reaction_kcal_per_mol": -28.2, "delta_g_kcal_per_mol": -27.4}
{"reaction": "CC(C)(C)c1ccnc(C(N)=O)c1 + methane (C) → isobutane (CC(C)C) + Cc1ccnc(C(N)=O)c1", "type": "exchange of groups with methane", "heat_of_reaction_kcal_per_mol": 3.5, "delta_g_kcal_per_mol": 0.6}
{"reaction": "CC(C)(C)c1ccnc(C(N)=O)c1 + chlorine (ClCl) → CC(C)(C)c1cc(Cl)nc(C(N)=O)c1 + hydrogen chloride (Cl)", "type": "chlorination of the aromatic ring", "heat_of_reaction_kcal_per_mol": -30.8, "delta_g_kcal_per_mol": -30.3}
{"reaction": "CC(C)(C)c1ccnc(C(N)=O)c1 + water (O) → CC(C)(C)c1ccnc(C(=O)O)c1 + ammonia (N)", "type": "hydrolysis of the C(=O)-N bond", "heat_of_reaction_kcal_per_mol": 3.3, "delta_g_kcal_per_mol": 3.7}
{"reaction": "CC(C)(C)c1ccnc(C(N)=O)c1 + nitric acid (O[N+](=O)[O-]) → CC(C)(C)c1ccnc(C(N)=O)c1[N+](=O)[O-] + water (O)", "type": "nitration of the aromatic ring with nitric acid", "heat_of_reaction_kcal_per_mol": -17.0, "delta_g_kcal_per_mol": -14.8}
{"reaction": "CC(C)(C)c1ccnc(C(N)=O)c1 + chlorine (ClCl) → CC(C)(C)c1ccnc(C(N)=O)c1Cl + hydrogen chloride (Cl)", "type": "chlorination of the aromatic ring", "heat_of_reaction_kcal_per_mol": -17.6, "delta_g_kcal_per_mol": -16.5}
{"reaction": "CC(C)(C)c1ccnc(C2CC2)c1 + hydrogen ([H][H]) → CC(C)c1cc(C(C)(C)C)ccn1", "type": "opening of the three-membered ring with hydrogen", "heat_of_reaction_kcal_per_mol": -35.5, "delta_g_kcal_per_mol": -27.7}
{"reaction": "CC(C)(C)c1ccnc(C2CC2)c1 + chlorine (ClCl) → CC(C)(C)c1ccnc(C2CC2Cl)c1 + hydrogen chloride (Cl)", "type": "chlorination of a saturated carbon", "heat_of_reaction_kcal_per_mol": -28.6, "delta_g_kcal_per_mol": -28.0}
{"reaction": "CC(C)(C)c1ccnc(C2CC2)c1 + methane (C) → isobutane (CC(C)C) + Cc1ccnc(C2CC2)c1", "type": "exchange of groups with methane", "heat_of_reaction_kcal_per_mol": 5.0, "delta_g_kcal_per_mol": 2.0}
{"reaction": "CC(C)(C)c1ccnc(C2CC2)c1 + chlorine (ClCl) → CC(C)(C)c1cc(Cl)nc(C2CC2)c1 + hydrogen chloride (Cl)", "type": "chlorination of the aromatic ring", "heat_of_reaction_kcal_per_mol": -29.8, "delta_g_kcal_per_mol": -29.3}
{"reaction": "CC(C)(C)c1ccnc(C2CC2)c1 + chlorine (ClCl) → CC(C)(C)c1ccnc(C2CC2)c1Cl + hydrogen chloride (Cl)", "type": "chlorination of the aromatic ring", "heat_of_reaction_kcal_per_mol": -24.4, "delta_g_kcal_per_mol": -23.5}
{"reaction": "CC(C)(C)c1ccnc(C2CC2)c1 + chlorine (ClCl) → CC(C)(CCl)c1ccnc(C2CC2)c1 + hydrogen chloride (Cl)", "type": "chlorination of a saturated carbon", "heat_of_reaction_kcal_per_mol": -28.2, "delta_g_kcal_per_mol": -27.4}
{"reaction": "CC(C)(C)c1ccnc(C2CC2)c1 + hydrogen ([H][H]) → CCCc1cc(C(C)(C)C)ccn1", "type": "opening of the three-membered ring with hydrogen", "heat_of_reaction_kcal_per_mol": -34.2, "delta_g_kcal_per_mol": -26.5}
{"reaction": "CC(C)(C)c1ccnc(C2CC2)c1 + nitric acid (O[N+](=O)[O-]) → CC(C)(C)c1cc(C2CC2)nc([N+](=O)[O-])c1 + water (O)", "type": "nitration of the aromatic ring with nitric acid", "heat_of_reaction_kcal_per_mol": -30.5, "delta_g_kcal_per_mol": -29.1}
{"reaction": "CC(C)(C)c1ccnc(C=O)c1 + chlorine (ClCl) → CC(C)(C)c1ccnc(C=O)c1Cl + hydrogen chloride (Cl)", "type": "chlorination of the aromatic ring", "heat_of_reaction_kcal_per_mol": -19.8, "delta_g_kcal_per_mol": -19.0}
{"reaction": "CC(C)(C)c1ccnc(C=O)c1 + hydrogen peroxide (OO) → CC(C)(C)c1ccnc(C(=O)O)c1 + water (O)", "type": "oxidation of the C(=O)-H group with hydrogen peroxide", "heat_of_reaction_kcal_per_mol": -88.4, "delta_g_kcal_per_mol": -86.7}
{"reaction": "CC(C)(C)c1ccnc(C=O)c1 + methylamine (CN) → CN=Cc1cc(C(C)(C)C)ccn1 + water (O)", "type": "imine formation with methylamine", "heat_of_reaction_kcal_per_mol": -6.0, "delta_g_kcal_per_mol": -4.7}
{"reaction": "CC(C)(C)c1ccnc(C=O)c1 + hydrogen ([H][H]) → CC(C)(C)c1ccnc(CO)c1", "type": "hydrogenation of the C=O bond", "heat_of_reaction_kcal_per_mol": -17.3, "delta_g_kcal_per_mol": -8.7}
{"reaction": "CC(C)(C)c1ccnc(C=O)c1 + methanol (CO) → COC(O)c1cc(C(C)(C)C)ccn1", "type": "addition of methanol to the carbonyl group", "heat_of_reaction_kcal_per_mol": -10.8, "delta_g_kcal_per_mol": 2.1}
{"reaction": "CC(C)(C)c1ccnc(C=O)c1 + nitric acid (O[N+](=O)[O-]) → CC(C)(C)c1cc(C=O)ncc1[N+](=O)[O-] + water (O)", "type": "nitration of the aromatic ring with nitric acid", "heat_of_reaction_kcal_per_mol": -21.3, "delta_g_kcal_per_mol": -19.9}
{"reaction": "CC(C)(C)c1ccnc(C=O)c1 + hydrogen cyanide (C#N) → CC(C)(C)c1ccnc(C(O)C#N)c1", "type": "addition of hydrogen cyanide to the carbonyl group", "heat_of_reaction_kcal_per_mol": -12.7, "delta_g_kcal_per_mol": -1.3}
{"reaction": "CC(C)(C)c1ccnc(CN)c1 + methane (C) → ethane (CC) + CC(C)c1ccnc(CN)c1", "type": "exchange of groups with methane", "heat_of_reaction_kcal_per_mol": 4.0, "delta_g_kcal_per_mol": 2.3}
{"reaction": "CC(C)(C)c1ccnc(CN)c1 + chlorine (ClCl) → CC(C)(C)c1cc(CN)ncc1Cl + hydrogen chloride (Cl)", "type": "chlorination of the aromatic ring", "heat_of_reaction_kcal_per_mol": -25.7, "delta_g_kcal_per_mol": -25.0}
{"reaction": "CC(C)(C)c1ccnc(CN)c1 + chlorine (ClCl) → CC(C)(C)c1cc(Cl)nc(CN)c1 + hydrogen chloride (Cl)", "type": "chlorination of the aromatic ring", "heat_of_reaction_kcal_per_mol": -31.5, "delta_g_kcal_per_mol": -31.0}
{"reaction": "CC(C)(C)c1ccnc(CN)c1 + chlorine (ClCl) → CC(C)(C)c1ccnc(C(N)Cl)c1 + hydrogen chloride (Cl)", "type": "chlorination of a saturated carbon", "heat_of_reaction_kcal_per_mol": -35.1, "delta_g_kcal_per_mol": -34.1}
{"reaction": "CC(C)(C)c1ccnc(CN)c1 + nitric acid (O[N+](=O)[O-]) → CC(C)(C)c1cc(CN)nc([N+](=O)[O-])c1 + water (O)", "type": "nitration of the aromatic ring with nitric acid", "heat_of_reaction_kcal_per_mol": -29.9, "delta_g_kcal_per_mol": -28.5}
{"reaction": "CC(C)(C)c1ccnc(CN)c1 + chlorine (ClCl) → CC(C)(CCl)c1ccnc(CN)c1 + hydrogen chloride (Cl)", "type": "chlorination of a saturated carbon", "heat_of_reaction_kcal_per_mol": -28.2, "delta_g_kcal_per_mol": -27.5}
{"reaction": "CC(C)(C)c1ccnc(CN)c1 + nitric acid (O[N+](=O)[O-]) → CC(C)(C)c1cc(CN)ncc1[N+](=O)[O-] + water (O)", "type": "nitration of the aromatic ring with nitric acid", "heat_of_reaction_kcal_per_mol": -22.6, "delta_g_kcal_per_mol": -21.2}
{"reaction": "CC(C)(C)c1ccnc(Cl)c1 + nitric acid (O[N+](=O)[O-]) → CC(C)(C)c1ccnc(Cl)c1[N+](=O)[O-] + water (O)", "type": "nitration of the aromatic ring with nitric acid", "heat_of_reaction_kcal_per_mol": -19.0, "delta_g_kcal_per_mol": -17.3}
{"reaction": "CC(C)(C)c1ccnc(Cl)c1 + chlorine (ClCl) → CC(C)(CCl)c1ccnc(Cl)c1 + hydrogen chloride (Cl)", "type": "chlorination of a saturated carbon", "heat_of_reaction_kcal_per_mol": -27.8, "delta_g_kcal_per_mol": -27.1}
{"reaction": "CC(C)(C)c1ccnc(Cl)c1 + chlorine (ClCl) → CC(C)(C)c1ccnc(Cl)c1Cl + hydrogen chloride (Cl)", "type": "chlorination of the aromatic ring", "heat_of_reaction_kcal_per_mol": -22.7, "delta_g_kcal_per_mol": -21.8}
{"reaction": "CC(C)(C)c1ccnc(Cl)c1 + nitric acid (O[N+](=O)[O-]) → CC(C)(C)c1cc(Cl)ncc1[N+](=O)[O-] + water (O)", "type": "nitration of the aromatic ring with nitric acid", "heat_of_reaction_kcal_per_mol": -21.3, "delta_g_kcal_per_mol": -19.9}
{"reaction": "CC(C)(C)c1ccnc(Cl)c1 + methane (C) → isobutane (CC(C)C) + Cc1ccnc(Cl)c1", "type": "exchange of groups with methane", "heat_of_reaction_kcal_per_mol": 3.4, "delta_g_kcal_per_mol": 0.5}
{"reaction": "CC(C)(C)c1ccnc(Cl)c1 + chlorine (ClCl) → CC(C)(C)c1cc(Cl)nc(Cl)c1 + hydrogen chloride (Cl)", "type": "chlorination of the aromatic ring", "heat_of_reaction_kcal_per_mol": -30.2, "delta_g_kcal_per_mol": -29.6}
{"reaction": "CC(C)(C)c1ccnc(S(C)(=O)=O)c1 + chlorine (ClCl) → CC(C)(C)c1cc(Cl)nc(S(C)(=O)=O)c1 + hydrogen chloride (Cl)", "type": "chlorination of the aromatic ring", "heat_of_reaction_kcal_per_mol": -30.2, "delta_g_kcal_per_mol": -29.7}
{"reaction": "CC(C)(C)c1ccnc(S(C)(=O)=O)c1 + chlorine (ClCl) → CC(C)(C)c1cc(S(C)(=O)=O)ncc1Cl + hydrogen chloride (Cl)", "type": "chlorination of the aromatic ring", "heat_of_reaction_kcal_per_mol": -25.0, "delta_g_kcal_per_mol": -24.2}
{"reaction": "CC(C)(C)c1ccnc(S(C)(=O)=O)c1 + nitric acid (O[N+](=O)[O-]) → CC(C)(C)c1cc([N+](=O)[O-])nc(S(C)(=O)=O)c1 + water (O)", "type": "nitration of the aromatic ring with nitric acid", "heat_of_reaction_kcal_per_mol": -27.7, "delta_g_kcal_per_mol": -26.3}
{"reaction": "CC(C)(C)c1ccnc(S(C)(=O)=O)c1 + chlorine (ClCl) → CC(C)(CCl)c1ccnc(S(C)(=O)=O)c1 + hydrogen chloride (Cl)", "type": "chlorination of a saturated carbon", "heat_of_reaction_kcal_per_mol": -28.1, "delta_g_kcal_per_mol": -27.3}
{"reaction": "CC(C)(C)c1ccnc(S(C)(=O)=O)c1 + chlorine (ClCl) → CC(C)(C)c1ccnc(S(=O)(=O)CCl)c1 + hydrogen chloride (Cl)", "type": "chlorination of a saturated carbon", "heat_of_reaction_kcal_per_mol": -23.4, "delta_g_kcal_per_mol": -22.6}
{"reaction": "CC(C)(C)c1ccnc(S(C)(=O)=O)c1 + nitric acid (O[N+](=O)[O-]) → CC(C)(C)c1ccnc(S(C)(=O)=O)c1[N+](=O)[O-] + water (O)", "type": "nitration of the aromatic ring with nitric acid", "heat_of_reaction_kcal_per_mol": -15.1, "delta_g_kcal_per_mol": -13.0}
{"reaction": "CC(C)(C)c1ccnc(S(C)(=O)=O)c1 + methane (C) → ethane (CC) + CC(C)c1ccnc(S(C)(=O)=O)c1", "type": "exchange of groups with methane", "heat_of_reaction_kcal_per_mol": 4.4, "delta_g_kcal_per_mol": 2.7}
{"reaction": "CC(C)(C)c1ccnc(S)c1 + nitric acid (O[N+](=O)[O-]) → CC(C)(C)c1cc(S)ncc1[N+](=O)[O-] + water (O)", "type": "nitration of the aromatic ring with nitric acid", "heat_of_reaction_kcal_per_mol": -22.2, "delta_g_kcal_per_mol": -20.7}
{"reaction": "CC(C)(C)c1ccnc(S)c1 + nitric acid (O[N+](=O)[O-]) → CC(C)(C)c1cc(S)nc([N+](=O)[O-])c1 + water (O)", "type": "nitration of the aromatic ring with nitric acid", "heat_of_reaction_kcal_per_mol": -29.1, "delta_g_kcal_per_mol": -27.7}
{"reaction": "CC(C)(C)c1ccnc(S)c1 + chlorine (ClCl) → CC(C)(CCl)c1ccnc(S)c1 + hydrogen chloride (Cl)", "type": "chlorination of a saturated carbon", "heat_of_reaction_kcal_per_mol": -28.0, "delta_g_kcal_per_mol": -27.3}
{"reaction": "CC(C)(C)c1ccnc(S)c1 + chlorine (ClCl) → CC(C)(C)c1cc(S)ncc1Cl + hydrogen chloride (Cl)", "type": "chlorination of the aromatic ring", "heat_of_reaction_kcal_per_mol": -25.3, "delta_g_kcal_per_mol": -24.6}
{"reaction": "CC(C)(C)c1ccnc(S)c1 + chlorine (ClCl) → CC(C)(C)c1ccnc(S)c1Cl + hydrogen chloride (Cl)", "type": "chlorination of the aromatic ring", "heat_of_reaction_kcal_per_mol": -25.1, "delta_g_kcal_per_mol": -24.0}
{"reaction": "CC(C)(C)c1ccnc(S)c1 + methane (C) → isobutane (CC(C)C) + Cc1ccnc(S)c1", "type": "exchange of groups with methane", "heat_of_reaction_kcal_per_mol": 3.4, "delta_g_kcal_per_mol": 0.4}
{"reaction": "CC(C)c1cc(-c2ccccc2)ccn1 + nitric acid (O[N+](=O)[O-]) → CC(C)c1cc(-c2ccccc2[N+](=O)[O-])ccn1 + water (O)", "type": "nitration of the aromatic ring with nitric acid", "heat_of_reaction_kcal_per_mol": -25.7, "delta_g_kcal_per_mol": -24.1}
{"reaction": "CC(C)c1cc(-c2ccccc2)ccn1 + chlorine (ClCl) → CC(CCl)c1cc(-c2ccccc2)ccn1 + hydrogen chloride (Cl)", "type": "chlorination of a saturated carbon", "heat_of_reaction_kcal_per_mol": -29.5, "delta_g_kcal_per_mol": -28.7}
{"reaction": "CC(C)c1cc(-c2ccccc2)ccn1 + nitric acid (O[N+](=O)[O-]) → CC(C)c1cc(-c2ccccc2)cc([N+](=O)[O-])n1 + water (O)", "type": "nitration of the aromatic ring with nitric acid", "heat_of_reaction_kcal_per_mol": -29.8, "delta_g_kcal_per_mol": -28.5}
{"reaction": "CC(C)c1cc(-c2ccccc2)ccn1 + chlorine (ClCl) → CC(C)c1cc(-c2ccccc2)cc(Cl)n1 + hydrogen chloride (Cl)", "type": "chlorination of the aromatic ring", "heat_of_reaction_kcal_per_mol": -31.4, "delta_g_kcal_per_mol": -30.9}
{"reaction": "CC(C)c1cc(-c2ccccc2)ccn1 + chlorine (ClCl) → CC(C)c1cc(-c2cccc(Cl)c2)ccn1 + hydrogen chloride (Cl)", "type": "chlorination of the aromatic ring", "heat_of_reaction_kcal_per_mol": -29.3, "delta_g_kcal_per_mol": -28.6}
{"reaction": "CC(C)c1cc(-c2ccccc2)ccn1 + chlorine (ClCl) → CC(C)(Cl)c1cc(-c2ccccc2)ccn1 + hydrogen chloride (Cl)", "type": "chlorination of a saturated carbon", "heat_of_reaction_kcal_per_mol": -31.7, "delta_g_kcal_per_mol": -30.4}